Electron affinities of radicals (computed, isolated molecules, 298.15 K, from a machine-learned potential, ±0.02 eV)

| radical | anion | electron affinity (eV) |
| --- | --- | --- |
| CNS(=O)(=O)c1cccc(C[NH])c1 | CNS(=O)(=O)c1cccc(C[NH-])c1 | 1.518 |
| CNS(=O)(=O)c1cccc([NH])c1 | CNS(=O)(=O)c1cccc([NH-])c1 | 2.291 |
| CNS(=O)(=O)c1cccc(C[O])c1 | CNS(=O)(=O)c1cccc(C[O-])c1 | 2.578 |
| C[N]S(=O)(=O)c1cccc(N)c1 | C[N-]S(=O)(=O)c1cccc(N)c1 | 2.979 |
| C[N]S(=O)(=O)c1cccc(CN)c1 | C[N-]S(=O)(=O)c1cccc(CN)c1 | 3.098 |
| C[N]S(=O)(=O)c1cccc(CO)c1 | C[N-]S(=O)(=O)c1cccc(CO)c1 | 3.256 |
| C[N]S(=O)(=O)c1cccc(Cl)c1 | C[N-]S(=O)(=O)c1cccc(Cl)c1 | 3.340 |